Computed positions (Å), relaxed molecules. Atoms in the order of the SMILES, hydrogens last

# CC#CCC(=N)COC

Positions:
C1 2.987 -0.354 3.252
C2 1.850 -0.299 2.336
C3 0.901 -0.264 1.594
C4 -0.206 -0.193 0.649
C5 0.185 0.416 -0.684
N6 1.348 0.793 -1.026
C7 -0.945 0.615 -1.657
O8 -1.818 -0.491 -1.593
C9 -2.907 -0.335 -2.472
H10 3.026 -1.315 3.760
H11 3.921 -0.216 2.711
H12 2.912 0.428 4.005
H13 -0.617 -1.185 0.456
H14 -1.031 0.390 1.066
H15 1.998 0.643 -0.252
H16 -0.529 0.743 -2.659
H17 -1.487 1.533 -1.389
H18 -2.567 -0.247 -3.508
H19 -3.533 -1.216 -2.372
H20 -3.491 0.555 -2.219

Double bond: C5=N6
Triple bond: C2#C3

Angles: C1–C2–C3 179°, C2–C3–C4 177°, C3–C4–C5 113°, C4–C5–N6 126°, C4–C5–C7 115°, N6–C5–C7 118°, C5–C7–O8 109°, C7–O8–C9 111°

# C#CC/C(CBr)=N/C

Positions:
C1 1.754 1.915 -2.044
C2 1.174 0.887 -1.800
C3 0.471 -0.351 -1.470
C4 -0.190 -0.292 -0.113
C5 0.717 -0.031 1.054
Br6 1.506 -1.721 1.637
N7 -1.445 -0.487 -0.047
C8 -2.085 -0.494 1.262
H9 2.264 2.815 -2.283
H10 -0.300 -0.564 -2.208
H11 1.187 -1.177 -1.477
H12 0.197 0.369 1.915
H13 1.549 0.608 0.780
H14 -2.164 0.522 1.654
H15 -1.547 -1.109 1.986
H16 -3.090 -0.888 1.152

Double bond: C4=N7
Triple bond: C1#C2

Angles: C1–C2–C3 179°, C2–C3–C4 112°, C3–C4–C5 116°, C3–C4–N7 118°, C5–C4–N7 126°, C4–C5–Br6 109°, C4–N7–C8 119°

C4=N7 Z: C5 and C8 on the same side

# CN(/C=C\[N+](=O)[O-])C[S@](C)=O

Positions:
C1 -1.671 0.038 -1.853
N2 -0.577 0.479 -0.988
C3 -0.730 1.642 -0.320
C4 -0.080 2.323 0.661
N5 1.114 2.009 1.365
O6 1.896 1.163 0.921
O7 1.319 2.640 2.396
C8 0.356 -0.559 -0.626
S9 -0.103 -1.262 0.993
C10 1.327 -2.339 1.092
O11 -1.297 -2.106 0.732
H12 -1.258 -0.367 -2.774
H13 -2.262 -0.732 -1.357
H14 -2.303 0.884 -2.100
H15 -1.617 2.174 -0.640
H16 -0.526 3.228 1.033
H17 0.258 -1.378 -1.338
H18 1.372 -0.189 -0.576
H19 2.220 -1.724 1.186
H20 1.365 -2.973 0.208
H21 1.198 -2.949 1.982

Double bonds: C3=C4, N5=O6, S9=O11

Angles: C1–N2–C3 118°, C1–N2–C8 115°, C3–N2–C8 125°, N2–C3–C4 137°, C3–C4–N5 130°, C4–N5–O6 120°, C4–N5–O7 116°, O6–N5–O7 123°, N2–C8–S9 110°, C8–S9–C10 95°, C8–S9–O11 105°, C10–S9–O11 108°

C3=C4 Z: N2 and N5 on the same side

# CC(=O)OC(=O)CC(=O)Cc1ccccc1

Positions:
C1 -3.983 -2.433 0.249
C2 -3.084 -1.410 -0.363
O3 -2.960 -0.271 -0.009
O4 -2.410 -1.957 -1.421
C5 -1.242 -1.420 -1.938
O6 -0.911 -1.780 -3.024
C7 -0.447 -0.456 -1.097
C8 -0.254 -0.889 0.344
O9 -0.390 -2.043 0.683
C10 0.140 0.199 1.319
C11 1.331 0.987 0.837
C12 2.597 0.398 0.843
C13 3.701 1.092 0.365
C14 3.553 2.385 -0.127
C15 2.297 2.978 -0.136
C16 1.192 2.281 0.343
H17 -3.356 -3.160 0.764
H18 -4.538 -2.957 -0.523
H19 -4.653 -1.953 0.954
H20 -0.917 0.526 -1.125
H21 0.532 -0.370 -1.570
H22 -0.728 0.856 1.427
H23 0.336 -0.278 2.277
H24 2.713 -0.608 1.225
H25 4.676 0.625 0.377
H26 4.412 2.925 -0.498
H27 2.176 3.984 -0.513
H28 0.216 2.749 0.340

Double bonds: C2=O3, C5=O6, C8=O9
Aromatic bonds: C11:C12, C11:C16, C12:C13, C13:C14, C14:C15, C15:C16

Angles: C1–C2–O3 126°, C1–C2–O4 110°, O3–C2–O4 124°, C2–O4–C5 123°, O4–C5–O6 117°, O4–C5–C7 119°, O6–C5–C7 124°, C5–C7–C8 115°, C7–C8–O9 122°, C7–C8–C10 116°, O9–C8–C10 122°, C8–C10–C11 112°, C10–C11–C12 120°, C10–C11–C16 121°, C12–C11–C16 119°, C11–C12–C13 121°, C12–C13–C14 120°, C13–C14–C15 120°, C14–C15–C16 120°, C11–C16–C15 121°